Computed tautomeric equilibria (gas phase, 298.15 K, from a machine-learned potential, ±0.03 eV)

| tautomer A | tautomer B | ΔH (A to B) (eV) | ΔG (A to B) (eV) |
| --- | --- | --- | --- |
| N=C(O)c1cccc(OCS)c1 | NC(=O)c1cccc(OCS)c1 | -0.516 | -0.524 |
| N=C(O)c1cccc(OCc2ccccc2)c1 | NC(=O)c1cccc(OCc2ccccc2)c1 | -0.500 | -0.506 |